Conformers (calculated, isolated molecules, atoms numbered as in the SMILES, hydrogens last, from a machine-learned potential, ±0.4 kJ/mol)

O=C(Nc1ccccc1)c1cccc2nnccc12:

| conformer | shape | energy above the lowest (kJ/mol) |
| --- | --- | --- |
| 1 | O1-C2-N3-C4 -2°; C2-N3-C4-C5 171°; O1-C2-C10-C11 137° | 0.0 |
| 2 | O1-C2-N3-C4 -2°; C2-N3-C4-C5 -6°; O1-C2-C10-C11 -44° | 5.7 |
| 3 | O1-C2-N3-C4 -162°; C2-N3-C4-C5 -145°; O1-C2-C10-C11 -132° | 10.1 |
| 4 | O1-C2-N3-C4 -167°; C2-N3-C4-C5 -145°; O1-C2-C10-C11 50° | 12.2 |

O=C(Nc1ccccc1)c1ccnc2c1CCS2:

| conformer | shape | energy above the lowest (kJ/mol) |
| --- | --- | --- |
| 1 | O1-C2-N3-C4 0°; C2-N3-C4-C5 13°; O1-C2-C10-C11 -143° | 0.0 |
| 2 | O1-C2-N3-C4 -1°; C2-N3-C4-C5 173°; O1-C2-C10-C11 -36° | 5.3 |
| 3 | O1-C2-N3-C4 0°; C2-N3-C4-C5 -10°; O1-C2-C10-C11 -52° | 9.2 |
| 4 | O1-C2-N3-C4 -164°; C2-N3-C4-C5 -142°; O1-C2-C10-C11 -134° | 11.6 |
| 5 | O1-C2-N3-C4 -173°; C2-N3-C4-C5 -144°; O1-C2-C10-C11 54° | 11.7 |

O=C(Nc1ccccc1)c1ccno1:

| conformer | shape | energy above the lowest (kJ/mol) |
| --- | --- | --- |
| 1 | O1-C2-N3-C4 0°; C2-N3-C4-C5 180°; O1-C2-C10-C11 0° | 0.0 |
| 2 | O1-C2-N3-C4 0°; C2-N3-C4-C5 180°; O1-C2-C10-C11 -179° | 20.5 |
| 3 | O1-C2-N3-C4 -159°; C2-N3-C4-C5 -142°; O1-C2-C10-C11 27° | 26.7 |

O=C(Nc1ccccc1)c1ccoc1OC1CCCCCC1:

| conformer | shape | energy above the lowest (kJ/mol) |
| --- | --- | --- |
| 1 | O1-C2-N3-C4 -4°; C2-N3-C4-C5 -177°; O1-C2-C10-C11 -3°; O13-C14-O15-C16 53°; C14-O15-C16-C17 62° | 0.0 |
| 2 | O1-C2-N3-C4 -1°; C2-N3-C4-C5 176°; O1-C2-C10-C11 -4°; O13-C14-O15-C16 53°; C14-O15-C16-C17 -178° | 1.0 |
| 3 | O1-C2-N3-C4 0°; C2-N3-C4-C5 -179°; O1-C2-C10-C11 -3°; O13-C14-O15-C16 47°; C14-O15-C16-C17 -174° | 4.0 |
| 4 | O1-C2-N3-C4 4°; C2-N3-C4-C5 -6°; O1-C2-C10-C11 2°; O13-C14-O15-C16 -55°; C14-O15-C16-C17 173° | 5.5 |

O=C(Nc1ccccc1)c1ccsc1:

| conformer | shape | energy above the lowest (kJ/mol) |
| --- | --- | --- |
| 1 | O1-C2-N3-C4 -1°; C2-N3-C4-C5 -5°; O1-C2-C10-C11 168° | 0.0 |
| 2 | O1-C2-N3-C4 -2°; C2-N3-C4-C5 177°; O1-C2-C10-C11 -18° | 0.4 |
| 3 | O1-C2-N3-C4 -157°; C2-N3-C4-C5 -145°; O1-C2-C10-C11 -148° | 12.6 |
| 4 | O1-C2-N3-C4 -158°; C2-N3-C4-C5 39°; O1-C2-C10-C11 26° | 12.8 |

O=C(Nc1ccccc1)c1cncc2occc12:

| conformer | shape | energy above the lowest (kJ/mol) |
| --- | --- | --- |
| 1 | O1-C2-N3-C4 2°; C2-N3-C4-C5 10°; O1-C2-C10-C11 -155° | 0.0 |
| 2 | O1-C2-N3-C4 0°; C2-N3-C4-C5 -13°; O1-C2-C10-C11 -32° | 6.1 |
| 3 | O1-C2-N3-C4 158°; C2-N3-C4-C5 -37°; O1-C2-C10-C11 143° | 14.1 |
| 4 | O1-C2-N3-C4 -159°; C2-N3-C4-C5 -152°; O1-C2-C10-C11 39° | 15.5 |